## Computed bonds broken and formed (gas phase, 298.15 K, bond dissociation enthalpies in kJ/mol, machine-learned potential, ±1.9 kJ/mol)

[SiH3]C=CCS + methane (C) → CCS + C=C[SiH3]
Broken: C-C in [SiH3]C=CCS 387.1, C-H in methane (C) 438.0
Formed: C-C in CCS 350.0, C-H in C=C[SiH3] 450.5
ΔH = 825.1 - 800.5 = 24.6 kJ/mol

[SiH3]CC=CCCl + water (O) → OCC=CC[SiH3] + hydrogen chloride (Cl)
Broken: C-Cl in [SiH3]CC=CCCl 288.9, O-H in water (O) 496.4
Formed: C-O in OCC=CC[SiH3] 329.2, Cl-H in hydrogen chloride (Cl) 431.1
ΔH = 785.3 - 760.3 = 25.0 kJ/mol

C#CC(C=O)C=CO + hydrogen chloride (Cl) → chloroacetylene (C#CCl) + O=CCC=CO
Broken: C-C in C#CC(C=O)C=CO 384.9, Cl-H in hydrogen chloride (Cl) 431.1
Formed: C-Cl in chloroacetylene (C#CCl) 458.6, C-H in O=CCC=CO 297.0
ΔH = 816.0 - 755.6 = 60.4 kJ/mol

C#CC=CCC=O + hydrogen sulfide (S) → O=CCC=CS + acetylene (C#C)
Broken: C-C in C#CC=CCC=O 581.7, S-H in hydrogen sulfide (S) 380.5
Formed: C-S in O=CCC=CS 364.8, C-H in acetylene (C#C) 557.2
ΔH = 962.2 - 922.0 = 40.2 kJ/mol

C#CCC(C=C)C=O + methane (C) → acetaldehyde (CC=O) + C#CCCC=C
Broken: C-C in C#CCC(C=C)C=O 287.7, C-H in methane (C) 438.0
Formed: C-C in acetaldehyde (CC=O) 353.0, C-H in C#CCCC=C 360.7
ΔH = 725.7 - 713.7 = 12.0 kJ/mol